Deprotonation enthalpies (calculated, isolated molecules, 298.15 K, ±2 kJ/mol):

N#CC1CCCC(N)C1

ion formed: atom, deprotonation enthalpy (kJ/mol)
N#C[C-]1CCCC(N)C1: C, 1554.6
N#CC1CCCC([NH-])C1: N, 1599.6

O=CCOC(=O)c1cccc(S)c1

O=CCOC(=O)c1cccc([S-])c1: S, 1383.1
O=C[CH-]OC(=O)c1cccc(S)c1: C, 1466.9